**Calculated effects of one substituent (gas phase, 298.15 K, ±0.6 kcal/mol)**

Bond dissociation enthalpy

| substituent | molecule | product | bond dissociation enthalpy (kcal/mol) |
| --- | --- | --- | --- |
| tert-butyl | COC(=O)c1ccc2cc(C(C)(C)C)oc2c1 | COC(=O)c1ccc2[c]c(C(C)(C)C)oc2c1 + [H] | 120.0 |
| isopropyl | COC(=O)c1ccc2cc(C(C)C)oc2c1 | COC(=O)c1ccc2[c]c(C(C)C)oc2c1 + [H] | 120.1 |
| ethyl | CCc1cc2ccc(C(=O)OC)cc2o1 | CCc1[c]c2ccc(C(=O)OC)cc2o1 + [H] | 120.2 |
| aminomethyl | COC(=O)c1ccc2cc(CN)oc2c1 | COC(=O)c1ccc2[c]c(CN)oc2c1 + [H] | 120.2 |
| methyl | COC(=O)c1ccc2cc(C)oc2c1 | COC(=O)c1ccc2[c]c(C)oc2c1 + [H] | 120.3 |
| H | COC(=O)c1ccc2ccoc2c1 | COC(=O)c1ccc2[c]coc2c1 + [H] | 120.4 |
| vinyl | C=Cc1cc2ccc(C(=O)OC)cc2o1 | C=Cc1[c]c2ccc(C(=O)OC)cc2o1 + [H] | 120.4 |
| hydroxymethyl | COC(=O)c1ccc2cc(CO)oc2c1 | COC(=O)c1ccc2[c]c(CO)oc2c1 + [H] | 120.4 |
| cyclopropyl | COC(=O)c1ccc2cc(C3CC3)oc2c1 | COC(=O)c1ccc2[c]c(C3CC3)oc2c1 + [H] | 120.5 |
| methylthio | COC(=O)c1ccc2cc(SC)oc2c1 | COC(=O)c1ccc2[c]c(SC)oc2c1 + [H] | 120.5 |
| dimethylamino | COC(=O)c1ccc2cc(N(C)C)oc2c1 | COC(=O)c1ccc2[c]c(N(C)C)oc2c1 + [H] | 120.7 |
| ethynyl | C#Cc1cc2ccc(C(=O)OC)cc2o1 | C#Cc1[c]c2ccc(C(=O)OC)cc2o1 + [H] | 120.9 |
| formyl | COC(=O)c1ccc2cc(C=O)oc2c1 | COC(=O)c1ccc2[c]c(C=O)oc2c1 + [H] | 121.0 |
| amino | COC(=O)c1ccc2cc(N)oc2c1 | COC(=O)c1ccc2[c]c(N)oc2c1 + [H] | 121.1 |
| methoxy | COC(=O)c1ccc2cc(OC)oc2c1 | COC(=O)c1ccc2[c]c(OC)oc2c1 + [H] | 121.1 |
| methoxycarbonyl | COC(=O)c1ccc2cc(C(=O)OC)oc2c1 | COC(=O)c1ccc2[c]c(C(=O)OC)oc2c1 + [H] | 121.2 |
| carboxy | COC(=O)c1ccc2cc(C(=O)O)oc2c1 | COC(=O)c1ccc2[c]c(C(=O)O)oc2c1 + [H] | 121.2 |
| acetoxy | COC(=O)c1ccc2cc(OC(C)=O)oc2c1 | COC(=O)c1ccc2[c]c(OC(C)=O)oc2c1 + [H] | 121.2 |
| cyano | COC(=O)c1ccc2cc(C#N)oc2c1 | COC(=O)c1ccc2[c]c(C#N)oc2c1 + [H] | 121.3 |
| acetyl | COC(=O)c1ccc2cc(C(C)=O)oc2c1 | COC(=O)c1ccc2[c]c(C(C)=O)oc2c1 + [H] | 121.4 |
| bromo | COC(=O)c1ccc2cc(Br)oc2c1 | COC(=O)c1ccc2[c]c(Br)oc2c1 + [H] | 121.4 |
| trifluoromethyl | COC(=O)c1ccc2cc(C(F)(F)F)oc2c1 | COC(=O)c1ccc2[c]c(C(F)(F)F)oc2c1 + [H] | 121.4 |
| chloro | COC(=O)c1ccc2cc(Cl)oc2c1 | COC(=O)c1ccc2[c]c(Cl)oc2c1 + [H] | 121.6 |
| mercapto | COC(=O)c1ccc2cc(S)oc2c1 | COC(=O)c1ccc2[c]c(S)oc2c1 + [H] | 121.6 |
| carbamoyl | COC(=O)c1ccc2cc(C(N)=O)oc2c1 | COC(=O)c1ccc2[c]c(C(N)=O)oc2c1 + [H] | 121.7 |
| acetamido | COC(=O)c1ccc2cc(NC(C)=O)oc2c1 | COC(=O)c1ccc2[c]c(NC(C)=O)oc2c1 + [H] | 121.8 |
| methylsulfonyl | COC(=O)c1ccc2cc(S(C)(=O)=O)oc2c1 | COC(=O)c1ccc2[c]c(S(C)(=O)=O)oc2c1 + [H] | 122.0 |
| hydroxy | COC(=O)c1ccc2cc(O)oc2c1 | COC(=O)c1ccc2[c]c(O)oc2c1 + [H] | 122.0 |
| fluoro | COC(=O)c1ccc2cc(F)oc2c1 | COC(=O)c1ccc2[c]c(F)oc2c1 + [H] | 122.3 |
| nitro | COC(=O)c1ccc2cc([N+](=O)[O-])oc2c1 | COC(=O)c1ccc2[c]c([N+](=O)[O-])oc2c1 + [H] | 122.3 |

| substituent | molecule | product | bond dissociation enthalpy (kcal/mol) |
| --- | --- | --- | --- |
| dimethylamino | CN(C)c1ccc2ccc(Br)cc2n1 | CN(C)c1[c]cc2ccc(Br)cc2n1 + [H] | 110.7 |
| phenyl | Brc1ccc2ccc(-c3ccccc3)nc2c1 | Brc1ccc2c[c]c(-c3ccccc3)nc2c1 + [H] | 111.7 |
| tert-butyl | CC(C)(C)c1ccc2ccc(Br)cc2n1 | CC(C)(C)c1[c]cc2ccc(Br)cc2n1 + [H] | 111.8 |
| vinyl | C=Cc1ccc2ccc(Br)cc2n1 | C=Cc1[c]cc2ccc(Br)cc2n1 + [H] | 112.3 |
| isopropyl | CC(C)c1ccc2ccc(Br)cc2n1 | CC(C)c1[c]cc2ccc(Br)cc2n1 + [H] | 112.8 |
| methyl | Cc1ccc2ccc(Br)cc2n1 | Cc1[c]cc2ccc(Br)cc2n1 + [H] | 112.9 |
| amino | Nc1ccc2ccc(Br)cc2n1 | Nc1[c]cc2ccc(Br)cc2n1 + [H] | 112.9 |
| ethyl | CCc1ccc2ccc(Br)cc2n1 | CCc1[c]cc2ccc(Br)cc2n1 + [H] | 112.9 |
| aminomethyl | NCc1ccc2ccc(Br)cc2n1 | NCc1[c]cc2ccc(Br)cc2n1 + [H] | 113.0 |
| cyclopropyl | Brc1ccc2ccc(C3CC3)nc2c1 | Brc1ccc2c[c]c(C3CC3)nc2c1 + [H] | 113.2 |
| benzyl | Brc1ccc2ccc(Cc3ccccc3)nc2c1 | Brc1ccc2c[c]c(Cc3ccccc3)nc2c1 + [H] | 113.3 |
| H | Brc1ccc2cccnc2c1 | Brc1ccc2c[c]cnc2c1 + [H] | 113.6 |
| hydroxymethyl | OCc1ccc2ccc(Br)cc2n1 | OCc1[c]cc2ccc(Br)cc2n1 + [H] | 113.7 |
| methylthio | CSc1ccc2ccc(Br)cc2n1 | CSc1[c]cc2ccc(Br)cc2n1 + [H] | 113.8 |
| mercapto | Sc1ccc2ccc(Br)cc2n1 | Sc1[c]cc2ccc(Br)cc2n1 + [H] | 113.8 |
| acetamido | CC(=O)Nc1ccc2ccc(Br)cc2n1 | CC(=O)Nc1[c]cc2ccc(Br)cc2n1 + [H] | 114.1 |
| ethynyl | C#Cc1ccc2ccc(Br)cc2n1 | C#Cc1[c]cc2ccc(Br)cc2n1 + [H] | 114.2 |
| acetoxy | CC(=O)Oc1ccc2ccc(Br)cc2n1 | CC(=O)Oc1[c]cc2ccc(Br)cc2n1 + [H] | 114.3 |
| bromo | Brc1ccc2ccc(Br)nc2c1 | Brc1ccc2c[c]c(Br)nc2c1 + [H] | 114.7 |
| trifluoromethyl | FC(F)(F)c1ccc2ccc(Br)cc2n1 | FC(F)(F)c1[c]cc2ccc(Br)cc2n1 + [H] | 114.8 |
| methoxy | COc1ccc2ccc(Br)cc2n1 | COc1[c]cc2ccc(Br)cc2n1 + [H] | 114.8 |
| chloro | Clc1ccc2ccc(Br)cc2n1 | Clc1[c]cc2ccc(Br)cc2n1 + [H] | 114.8 |
| hydroxy | Oc1ccc2ccc(Br)cc2n1 | Oc1[c]cc2ccc(Br)cc2n1 + [H] | 115.0 |
| cyano | N#Cc1ccc2ccc(Br)cc2n1 | N#Cc1[c]cc2ccc(Br)cc2n1 + [H] | 115.0 |
| methoxycarbonyl | COC(=O)c1ccc2ccc(Br)cc2n1 | COC(=O)c1[c]cc2ccc(Br)cc2n1 + [H] | 115.2 |
| fluoro | Fc1ccc2ccc(Br)cc2n1 | Fc1[c]cc2ccc(Br)cc2n1 + [H] | 115.3 |
| acetyl | CC(=O)c1ccc2ccc(Br)cc2n1 | CC(=O)c1[c]cc2ccc(Br)cc2n1 + [H] | 115.4 |
| formyl | O=Cc1ccc2ccc(Br)cc2n1 | O=Cc1[c]cc2ccc(Br)cc2n1 + [H] | 115.5 |
| nitro | O=[N+]([O-])c1ccc2ccc(Br)cc2n1 | O=[N+]([O-])c1[c]cc2ccc(Br)cc2n1 + [H] | 115.6 |
| carbamoyl | NC(=O)c1ccc2ccc(Br)cc2n1 | NC(=O)c1[c]cc2ccc(Br)cc2n1 + [H] | 115.9 |
| methylsulfonyl | CS(=O)(=O)c1ccc2ccc(Br)cc2n1 | CS(=O)(=O)c1[c]cc2ccc(Br)cc2n1 + [H] | 116.0 |
| carboxy | O=C(O)c1ccc2ccc(Br)cc2n1 | O=C(O)c1[c]cc2ccc(Br)cc2n1 + [H] | 116.2 |

Proton affinity

| substituent | molecule | product | proton affinity (kcal/mol) |
| --- | --- | --- | --- |
| cyano | COC(O)(C#N)CO | C[OH+]C(O)(C#N)CO | 182.1 |
| trifluoromethyl | COC(O)(CO)C(F)(F)F | C[OH+]C(O)(CO)C(F)(F)F | 185.5 |
| H | COC(O)CO | C[OH+]C(O)CO | 195.8 |
| acetyl | COC(O)(CO)C(C)=O | C[OH+]C(O)(CO)C(C)=O | 198.9 |
| methyl | COC(C)(O)CO | C[OH+]C(C)(O)CO | 199.3 |
| dimethylphosphino | COC(O)(CO)P(C)C | C[OH+]C(O)(CO)P(C)C | 203.2 |